Calculated isomers (gas phase, 298.15 K, ±1 kJ/mol):

C7H13NO:

isomer                   enthalpy above the lowest of these (kJ/mol)
C1CO[C@@H]2CCN[C@@H]2C1  0.0
C1CO[C@@H]2CCN[C@H]2C1   9.6

C13H24ClNOSSi:

isomer                                               enthalpy above the lowest of these (kJ/mol)
C[C@@H]1SC[C@@]2(Cl)NCC[C@@]23COC[C@@]13[Si](C)(C)C  0.0
C[C@@H]1SC[C@]2(Cl)NCC[C@@]23COC[C@@]13[Si](C)(C)C   12.4
C[C@@H]1SC[C@@]2(Cl)NCC[C@]23COC[C@@]13[Si](C)(C)C   28.6
C[C@@H]1SC[C@]2(Cl)NCC[C@@]23COC[C@]13[Si](C)(C)C    37.8